Enthalpies of isomers (computed, isolated molecules, 298.15 K):

C17H25ClN2O (±1.3 kJ/mol):

isomer: enthalpy above the lowest of these (kJ/mol)
O=C(Cc1[nH]ncc1Cl)[C@@H]1CCC[C@H]2CCCCCC[C@@H]21: 6.9
O=C(Cc1[nH]ncc1Cl)[C@@H]1CCC[C@@H]2CCCCCC[C@H]21: 0.0
O=C(Cc1[nH]ncc1Cl)[C@@H]1CCC[C@@H]2CCCCCC[C@@H]21: 7.6
O=C(Cc1[nH]ncc1Cl)[C@@H]1CCC[C@H]2CCCCCC[C@H]21: 6.6

C12H12F3N3O3S (±4 kJ/mol):

NC(=O)c1c(OC(F)(F)F)cncc1C(=O)[C@@H]1SCC[C@H]1N: 0.0
O=C(O)/C(=N\C1(OC(F)(F)F)CCSCC1)c1ccncn1: 23.2

C8H13F3Si (±2 kJ/mol):

C[Si](C)(C)[C@@H]1C=C(C(F)(F)F)C1: 44.9
C[Si](C)(C)/C=C/C=C/C(F)(F)F: 0.0
C=C[C@@H]([SiH3])C[C@@H](C=C)C(F)(F)F: 140.9

C7H5N5S (±2 kJ/mol):

c1ccc(/N=N/c2cnsn2)nc1: 11.4
C(=N\c1nncs1)/c1cnccn1: 0.0
Sc1c[nH]cc1C#Cc1nn[nH]n1: 140.8
c1ncc(/N=N/c2nccs2)cn1: 31.1

C11H17NO3 (±1 kJ/mol):

COc1ccc([C@@H](O)[C@@H](O)CCN)cc1: 0.0
COc1ccc([C@@H](O)[C@H](O)CCN)cc1: 0.8

C15H22N4O2S2 (±1.4 kJ/mol):

O=S(=O)(N[C@@H]1CS[C@@H]1NC[C@@H]1NC[C@@H]2CC[C@@H]21)c1ccccn1: 17.6
O=S(=O)(N[C@@H]1CS[C@H]1NC[C@@H]1NC[C@@H]2CC[C@@H]21)c1ccccn1: 10.0
O=S(=O)(N[C@@H]1CS[C@@H]1NC[C@H]1NC[C@H]2CC[C@H]21)c1ccccn1: 0.0

C8H9NO4 (±2 kJ/mol):

O=N[C@@H](CC(=O)O)Cc1ccco1: 200.2
CC(=O)Nc1cocc1OC(C)=O: 0.0
CC(=O)CO[C@@H]1C[C@@]1(C#N)C(=O)O: 92.6

C4H10FNOS (±0.8 kJ/mol):

C[S@@](=O)[C@@H](N)CCF: 5.9
C[S@@](=O)[C@H](N)CCF: 0.0